## Enthalpies of homolysis (computed, isolated molecules, 298.15 K, some bonds left out)

### COCCC(=O)C(=O)O (±2 kJ/mol)

bond: radicals formed, enthalpy of homolysis (kJ/mol)
C-O: COCCC(=O)[C]=O + [OH] (hydroxyl radical), 452.0
C-H: [CH2]OCCC(=O)C(=O)O + [H] (hydrogen atom), 405.4
C-H: CO[CH]CC(=O)C(=O)O + [H] (hydrogen atom), 394.6
C-H: COC[CH]C(=O)C(=O)O + [H] (hydrogen atom), 380.8
C-C: [CH2]COC + O=[C]C(=O)O, 370.8
C-O: C[O] (methoxy radical) + [CH2]CC(=O)C(=O)O, 357.7
C-O: [CH3] (methyl radical) + [O]CCC(=O)C(=O)O, 355.5
C-C: COCC[C]=O + O=[C]O, 340.7
C-C: [CH2]OC + [CH2]C(=O)C(=O)O, 332.4

### CC(=O)c1cc(Cc2ccccc2)no1 (±3 kJ/mol)

C-H: CC(=O)c1[c]c(Cc2ccccc2)no1 + [H] (hydrogen atom), 512.3
C-H: CC(=O)c1cc(Cc2cc[c]cc2)no1 + [H] (hydrogen atom), 473.0
C-H: CC(=O)c1cc(Cc2c[c]ccc2)no1 + [H] (hydrogen atom), 471.8
C-H: CC(=O)c1cc(Cc2[c]cccc2)no1 + [H] (hydrogen atom), 471.6
C-C: C[C]=O (acetyl radical) + [c]1cc(Cc2ccccc2)no1, 430.9
C-C: CC(=O)c1c[c]no1 + [CH2]c1ccccc1 (benzyl radical), 409.6
C-H: [CH2]C(=O)c1cc(Cc2ccccc2)no1 + [H] (hydrogen atom), 401.0
C-C: [CH2]c1cc(C(C)=O)on1 + [c]1ccccc1 (phenyl radical), 394.8
C-C: [CH3] (methyl radical) + O=[C]c1cc(Cc2ccccc2)no1, 370.8
C-H: CC(=O)c1cc([CH]c2ccccc2)no1 + [H] (hydrogen atom), 354.0

### CP(C)n1nccc1Cl (±2 kJ/mol)

C-H: CP(C)n1nc[c]c1Cl + [H] (hydrogen atom), 507.5
C-H: CP(C)n1n[c]cc1Cl + [H] (hydrogen atom), 485.1
C-H: [CH2]P(C)n1nccc1Cl + [H] (hydrogen atom), 418.7
C-Cl: CP(C)n1[c]ccn1 + [Cl] (chlorine atom), 417.7
N-P: C[P]C + ClC1=CC=N[N]1, 347.4
C-P: [CH3] (methyl radical) + C[P]n1nccc1Cl, 307.9

### CC#CC1C(=O)NC(=O)C1c1ccc(N)cc1 (±3 kJ/mol)

C-C: [CH3] (methyl radical) + [C]#CC1C(=O)NC(=O)C1c1ccc(N)cc1, 530.1
C-C: [C]#CC + Nc1ccc(C2[CH]C(=O)NC2=O)cc1, 487.1
C-H: CC#CC1C(=O)NC(=O)C1c1c[c]c(N)cc1 + [H] (hydrogen atom), 474.3
C-H: CC#CC1C(=O)NC(=O)C1c1[c]cc(N)cc1 + [H] (hydrogen atom), 470.2
C-N: CC#CC1C(=O)NC(=O)C1c1cc[c]cc1 + [NH2] (amino radical), 438.0
C-C: CC#CC1[CH]C(=O)NC1=O + Nc1cc[c]cc1, 414.9
C-H: [CH2]C#CC1C(=O)NC(=O)C1c1ccc(N)cc1 + [H] (hydrogen atom), 382.3
N-H: CC#CC1C(=O)NC(=O)C1c1ccc([NH])cc1 + [H] (hydrogen atom), 381.8
C-H: CC#C[C]1C(=O)NC(=O)C1c1ccc(N)cc1 + [H] (hydrogen atom), 341.0
C-H: CC#CC1[C](c2ccc(N)cc2)C(=O)NC1=O + [H] (hydrogen atom), 331.9

### O=C(OC1CCOCC1)c1cc(CSC2CCCCCCC2)no1 (±3 kJ/mol)

C-H: O=C(OC1CCOCC1)c1[c]c(CSC2CCCCCCC2)no1 + [H] (hydrogen atom), 511.2
C-C: O=[C]OC1CCOCC1 + [c]1cc(CSC2CCCCCCC2)no1, 457.6
C-C: O=C(OC1CCOCC1)c1c[c]no1 + [CH2]SC1CCCCCCC1, 430.9
C-O: O=[C]c1cc(CSC2CCCCCCC2)no1 + [O]C1CCOCC1, 425.9
C-H: O=C(OC1[CH]COCC1)c1cc(CSC2CCCCCCC2)no1 + [H] (hydrogen atom), 425.5
C-H: O=C(O[C]1CCOCC1)c1cc(CSC2CCCCCCC2)no1 + [H] (hydrogen atom), 419.8
C-H: O=C(OC1C[CH]OCC1)c1cc(CSC2CCCCCCC2)no1 + [H] (hydrogen atom), 403.5
C-H: O=C(OC1CCOCC1)c1cc(CSC2CC[CH]CCCC2)no1 + [H] (hydrogen atom), 401.9
C-H: O=C(OC1CCOCC1)c1cc(CSC2[CH]CCCCCC2)no1 + [H] (hydrogen atom), 398.3
C-H: O=C(OC1CCOCC1)c1cc(CSC2C[CH]CCCCC2)no1 + [H] (hydrogen atom), 395.2
C-H: O=C(OC1CCOCC1)c1cc(CSC2CCC[CH]CCC2)no1 + [H] (hydrogen atom), 391.2
C-O: [O]C(=O)c1cc(CSC2CCCCCCC2)no1 + [CH]1CCOCC1, 390.3
C-H: O=C(OC1CCOCC1)c1cc([CH]SC2CCCCCCC2)no1 + [H] (hydrogen atom), 365.5
C-H: O=C(OC1CCOCC1)c1cc(CS[C]2CCCCCCC2)no1 + [H] (hydrogen atom), 363.0
C-S: O=C(OC1CCOCC1)c1cc(C[S])no1 + [CH]1CCCCCCC1, 306.2
C-S: [CH2]c1cc(C(=O)OC2CCOCC2)on1 + [S]C1CCCCCCC1, 277.0

### NC(O)Cc1ccco1 (±2 kJ/mol)

C-H: NC(O)Cc1[c]cco1 + [H] (hydrogen atom), 503.2
C-H: NC(O)Cc1cc[c]o1 + [H] (hydrogen atom), 502.2
C-H: NC(O)Cc1c[c]co1 + [H] (hydrogen atom), 502.0
C-C: [CH2]C(N)O + [c]1ccco1, 478.3
O-H: NC([O])Cc1ccco1 + [H] (hydrogen atom), 451.3
N-H: [NH]C(O)Cc1ccco1 + [H] (hydrogen atom), 427.4
C-O: N[CH]Cc1ccco1 + [OH] (hydroxyl radical), 398.8
C-H: N[C](O)Cc1ccco1 + [H] (hydrogen atom), 395.2
C-N: [NH2] (amino radical) + O[CH]Cc1ccco1, 374.5
C-H: NC(O)[CH]c1ccco1 + [H] (hydrogen atom), 369.4
C-C: N[CH]O + [CH2]c1ccco1, 305.7

### ON=CS (±1.6 kJ/mol)

C-H: ON=[C]S + [H] (hydrogen atom), 441.6
O-H: [O]N=CS + [H] (hydrogen atom), 363.2
C-S: [CH]=NO + [SH] (sulfanyl radical), 352.9
S-H: ON=C[S] + [H] (hydrogen atom), 349.9
N-O: [OH] (hydroxyl radical) + [N]=CS, 264.0

### Sc1cc(Br)c(Br)o1 (±1.9 kJ/mol)

C-H: Sc1[c]c(Br)c(Br)o1 + [H] (hydrogen atom), 508.2
C-S: [SH] (sulfanyl radical) + Brc1c[c]oc1Br, 398.5
C-Br: Sc1cc(Br)[c]o1 + [Br] (bromine atom), 363.8
C-Br: Sc1c[c]c(Br)o1 + [Br] (bromine atom), 363.6
S-H: [S]c1cc(Br)c(Br)o1 + [H] (hydrogen atom), 303.9